Calculated heats of reaction (gas phase, 298.15 K, ±3 kJ/mol)

reaction	heat of reaction (kJ/mol)	ΔG (kJ/mol)
CC(=O)CC(=O)N(C)C[SiH3] + water, O → CN(C[SiH3])C(=O)CC(C)(O)O	-34.7	17.8
CC(=O)CC(=O)N(C)C[SiH3] + chlorine, ClCl → CC(=O)CC(=O)N(C)C([SiH3])Cl + hydrogen chloride, Cl	-127.4	-122.7
CC(=O)CC(=O)N(C)C[SiH3] + methane, C → CC(=O)N(C)C[SiH3] + acetone, CC(C)=O	10.8	-2.1
CC(=O)CC(=O)N(C)C[SiH3] + hydrogen, [H][H] → CC(O)CC(=O)N(C)C[SiH3]	-70.7	-31.7
CC(=O)CCC(=O)N(C)CCC#N + chlorine, ClCl → CC(=O)C(Cl)CC(=O)N(C)CCC#N + hydrogen chloride, Cl	-111.3	-109.4
CC(=O)CCC(=O)N(C)CCC#N + methylamine, CN → CN=C(C)CCC(=O)N(C)CCC#N + water, O	1.9	6.4
CC(=O)CCC(=O)N(C)CCC#N + methanol, CO → COC(C)(O)CCC(=O)N(C)CCC#N	-31.5	28.1
CC(=O)CCC(=O)N(C)CCC#N + methane, C → acetonitrile, CC#N + CCN(C)C(=O)CCC(C)=O	10.9	4.7